Calculated conformers (gas phase, atoms numbered as in the SMILES, hydrogens last, ±0.1 kcal/mol)

N#Cc1cc(C(=O)O)ccn1:

{"conformer": "1", "shape": "C4-C5-C6-O7 180°; C5-C6-O8-H13 180°", "relative_energy_kcal_per_mol": 0.00}
{"conformer": "2", "shape": "C4-C5-C6-O7 -1°; C5-C6-O8-H13 180°", "relative_energy_kcal_per_mol": 0.14}
{"conformer": "3", "shape": "C4-C5-C6-O7 156°; C5-C6-O8-H13 -7°", "relative_energy_kcal_per_mol": 6.86}
{"conformer": "4", "shape": "C4-C5-C6-O7 -21°; C5-C6-O8-H13 -7°", "relative_energy_kcal_per_mol": 7.09}

N#Cc1cc(C(N)=O)ccn1:

{"conformer": "1", "shape": "C4-C5-C6-N7 -21°; C5-C6-N7-H13 -174°", "relative_energy_kcal_per_mol": 0.00}
{"conformer": "2", "shape": "C4-C5-C6-N7 -161°; C5-C6-N7-H13 19°", "relative_energy_kcal_per_mol": 0.35}

N#Cc1cc(C2CC2)ccn1:

{"conformer": "1", "shape": "C4-C5-C6-C7 -35°", "relative_energy_kcal_per_mol": 0.00}
{"conformer": "2", "shape": "C4-C5-C6-C7 -145°", "relative_energy_kcal_per_mol": 0.08}
{"conformer": "3", "shape": "C4-C5-C6-C7 -55°", "relative_energy_kcal_per_mol": 1.71}

N#Cc1cc(O)ccn1:

{"conformer": "1", "shape": "C4-C5-O6-H11 0°", "relative_energy_kcal_per_mol": 0.00}
{"conformer": "2", "shape": "C4-C5-O6-H11 180°", "relative_energy_kcal_per_mol": 0.12}

N#Cc1cc(S)ccn1:

{"conformer": "1", "shape": "C4-C5-S6-H11 0°", "relative_energy_kcal_per_mol": 0.00}
{"conformer": "2", "shape": "C4-C5-S6-H11 -180°", "relative_energy_kcal_per_mol": 0.12}

N#Cc1ccnc(Cc2ccccc2)c1:

{"conformer": "1", "shape": "N6-C7-C8-C9 91°; C7-C8-C9-C10 108°", "relative_energy_kcal_per_mol": 0.00}
{"conformer": "2", "shape": "N6-C7-C8-C9 98°; C7-C8-C9-C10 -72°", "relative_energy_kcal_per_mol": 0.03}
{"conformer": "3", "shape": "N6-C7-C8-C9 82°; C7-C8-C9-C10 -82°", "relative_energy_kcal_per_mol": 0.11}
{"conformer": "4", "shape": "N6-C7-C8-C9 -76°; C7-C8-C9-C10 85°", "relative_energy_kcal_per_mol": 0.20}